**Calculated reaction energies (isolated molecules, 298.15 K, ±0.03 eV)**

reaction	ΔH (eV)	ΔG (eV)
N=CC=Cc1cccs1 + methane (C) ⇌ C=N + CC=Cc1cccs1	0.502	0.413
N=CC=Cc1cccs1 + hydrogen ([H][H]) ⇌ N=CCCc1cccs1	-0.923	-0.557
N=CC=Cc1cccs1 + chlorine (ClCl) ⇌ N=CC=Cc1ccc(Cl)s1 + hydrogen chloride (Cl)	-1.099	-1.081
N=CC=Cc1cccs1 + nitric acid (O[N+](=O)[O-]) ⇌ N=CC=Cc1sccc1[N+](=O)[O-] + water (O)	-1.118	-1.062
N=CC=Cc1cccs1 + hydrogen bromide (Br) ⇌ N=CCC(Br)c1cccs1	-0.364	0.091
N=CC=Cc1cccs1 + bromine (BrBr) ⇌ N=CC(Br)C(Br)c1cccs1	-0.819	-0.321
N=CC=Cc1cccs1 + methane (C) ⇌ C=CC=N + 2-methylthiophene (Cc1cccs1)	0.386	0.287
N=CC=Cc1cccs1 + water (O) ⇌ N=CCC(O)c1cccs1	-0.210	0.301
N=CC=Cc1ccncc1 + nitric acid (O[N+](=O)[O-]) ⇌ N=CC=Cc1ccncc1[N+](=O)[O-] + water (O)	-1.066	-1.004
N=CC=Cc1ccncc1 + nitric acid (O[N+](=O)[O-]) ⇌ N=CC=Cc1ccnc([N+](=O)[O-])c1 + water (O)	-1.175	-1.120
N=CC=Cc1ccncc1 + chlorine (ClCl) ⇌ N=CC=Cc1ccncc1Cl + hydrogen chloride (Cl)	-1.216	-1.194
N=CC=Cc1ccncc1 + hydrogen chloride (Cl) ⇌ N=CCC(Cl)c1ccncc1	-0.360	0.116
N=CC=Cc1ccncc1 + hydrogen bromide (Br) ⇌ N=CC(Br)Cc1ccncc1	-0.467	0.006
N=CC=Cc1ccncc1 + hydrogen bromide (Br) ⇌ N=CCC(Br)c1ccncc1	-0.455	0.021
N=CC=Cc1ccncc1 + methane (C) ⇌ C=N + CC=Cc1ccncc1	0.469	0.383
N=CC=Cc1ccncc1 + hydrogen ([H][H]) ⇌ NCC=Cc1ccncc1	-0.827	-0.465
NC(=O)C=CC=NF + water (O) ⇌ NC(=O)CC(O)C=NF	-0.388	0.138
NC(=O)C=CC=NF + bromine (BrBr) ⇌ NC(=O)C(Br)C(Br)C=NF	-0.866	-0.320
NC(=O)C=CC=NF + hydrogen chloride (Cl) ⇌ NC(=O)CC(Cl)C=NF	-0.452	0.047
NC(=O)C=CC=NF + methane (C) ⇌ C=CC(N)=O + CC=NF	0.238	0.145
NC(=O)C=CC=NF + hydrogen bromide (Br) ⇌ NC(=O)C(Br)CC=NF	-0.562	-0.049
NC(=O)C=CC=NF + 1,3-butadiene (C=CC=C) ⇌ NC(=O)C1CC=CCC1C=NF	-1.634	-0.955
NC(=O)C=CC=NF + hydrogen chloride (Cl) ⇌ NC(=O)C(Cl)CC=NF	-0.471	0.041
NC(=O)C=CC=NF + hydrogen ([H][H]) ⇌ NC(=O)C=CCNF	-0.591	-0.174
NC=CC=NC(N)=O + water (O) ⇌ NC(=O)N=CCC(N)O	-0.104	0.377
NC=CC=NC(N)=O + hydrogen chloride (Cl) ⇌ NCC(Cl)C=NC(N)=O	0.114	0.540
NC=CC=NC(N)=O + hydrogen chloride (Cl) ⇌ NC(=O)N=CCC(N)Cl	-0.158	0.300
NC=CC=NC(N)=O + methane (C) ⇌ C=CN + CC=NC(N)=O	0.645	0.517
NC=CC=NC(N)=O + hydrogen bromide (Br) ⇌ NC(=O)N=CCC(N)Br	-0.217	0.212
NC=CC=NC(N)=O + hydrogen ([H][H]) ⇌ NCCC=NC(N)=O	-0.581	-0.224
NC=CC=NC(N)=O + hydrogen bromide (Br) ⇌ NCC(Br)C=NC(N)=O	-0.005	0.447
NC=CC=NC(N)=O + hydrogen ([H][H]) ⇌ NC=CCNC(N)=O	-0.803	-0.413
NCC=CC=NB(O)O + methane (C) ⇌ C=CCN + CC=NB(O)O	0.326	0.222
NCC=CC=NB(O)O + hydrogen bromide (Br) ⇌ NCCC(Br)C=NB(O)O	-0.650	-0.141
NCC=CC=NB(O)O + chlorine (ClCl) ⇌ NC(Cl)C=CC=NB(O)O + hydrogen chloride (Cl)	-1.499	-1.471
NCC=CC=NB(O)O + water (O) ⇌ NCCC(O)C=NB(O)O	-0.423	0.074
NCC=CC=NB(O)O + hydrogen ([H][H]) ⇌ NCC=CCNB(O)O	-1.184	-0.822
NCC=CC=NB(O)O + hydrogen ([H][H]) ⇌ NCCCC=NB(O)O	-1.089	-0.709
NCC=CC=NB(O)O + hydrogen chloride (Cl) ⇌ NCCC(Cl)C=NB(O)O	-0.507	-0.037
NCC=CC=NB(O)O + bromine (BrBr) ⇌ NCC(Br)C(Br)C=NB(O)O	-1.084	-0.577
NCC=CC=NC(=O)O + bromine (BrBr) ⇌ NCC(Br)C(Br)C=NC(=O)O	-0.997	-0.482
NCC=CC=NC(=O)O + hydrogen bromide (Br) ⇌ NCC(Br)CC=NC(=O)O	-0.638	-0.153
NCC=CC=NC(=O)O + hydrogen chloride (Cl) ⇌ NCC(Cl)CC=NC(=O)O	-0.539	-0.059
NCC=CC=NC(=O)O + hydrogen chloride (Cl) ⇌ NCCC(Cl)C=NC(=O)O	-0.424	0.029
NCC=CC=NC(=O)O + hydrogen ([H][H]) ⇌ NCCCC=NC(=O)O	-1.071	-0.685
NCC=CC=NC(=O)O + hydrogen ([H][H]) ⇌ NCC=CCNC(=O)O	-1.237	-0.876
NCC=CC=NC(=O)O + hydrogen bromide (Br) ⇌ NCCC(Br)C=NC(=O)O	-0.551	-0.082
NCC=CC=NC(=O)O + chlorine (ClCl) ⇌ NC(Cl)C=CC=NC(=O)O + hydrogen chloride (Cl)	-1.416	-1.394